Conformers of C=C[C@H](S)OC/C=C/c1ccco1, computed (isolated molecules, atoms numbered as in the SMILES, hydrogens last, ±0.1 kcal/mol):

conformer: shape | ΔE (kcal/mol)
- 1: C1-C2-C3-S4 -109°; C2-C3-S4-H18 -55°; C2-C3-O5-C6 -170°; C3-O5-C6-C7 65°; O5-C6-C7-C8 -119° | 0.00
- 2: C1-C2-C3-S4 119°; C2-C3-S4-H18 146°; C2-C3-O5-C6 -166°; C3-O5-C6-C7 78°; O5-C6-C7-C8 10° | 0.75
- 3: C1-C2-C3-S4 -15°; C2-C3-S4-H18 -55°; C2-C3-O5-C6 -164°; C3-O5-C6-C7 179°; O5-C6-C7-C8 0° | 0.83
- 4: C1-C2-C3-S4 122°; C2-C3-S4-H18 -51°; C2-C3-O5-C6 -165°; C3-O5-C6-C7 -173°; O5-C6-C7-C8 -121° | 1.14
- 5: C1-C2-C3-S4 -17°; C2-C3-S4-H18 -54°; C2-C3-O5-C6 -163°; C3-O5-C6-C7 -175°; O5-C6-C7-C8 -122° | 1.33